Computed vibrations of OB(O)[C@H](O)[C@H](O)CCCl, C4H10BClO4 (isolated molecules, harmonic)

Harmonic vibrations (cm^-1): 37, 59, 79, 108, 140, 186, 241, 253, 304, 332, 391, 417, 437, 481, 512, 534, 598, 666, 687, 693, 816, 824, 948, 988, 1004, 1030, 1059, 1066, 1096, 1124, 1170, 1199, 1227, 1288, 1313, 1324, 1339, 1350, 1390, 1448, 1456, 1469, 1478, 1491, 2982, 3019, 3059, 3103, 3115, 3170, 3816, 3822, 3836, 3851
Zero-point energy: 418 kJ/mol
Entropy at 298.15 K (vibrations below 60 cm^-1 counted as 60): 447.0 J/(mol K)
Rotational constants (GHz): 2.208, 0.533, 0.480